**Enthalpies of isomers (computed, gas phase, 298.15 K, machine-learned potential, ±0.009 eV)**

C10H17F3OS:

{"isomer": "C[C@H]1CSC[C@@H]1C(C)(C)COC(F)(F)F", "delta_h_relative_to_the_lowest_isomer_listed_ev": 0.000}
{"isomer": "C[C@H]1CSC[C@H]1C(C)(C)COC(F)(F)F", "delta_h_relative_to_the_lowest_isomer_listed_ev": 0.033}

C5H13NO2S:

{"isomer": "CO[C@H](CN)C[S@](C)=O", "delta_h_relative_to_the_lowest_isomer_listed_ev": 0.000}
{"isomer": "CO[C@H](CN)C[S@@](C)=O", "delta_h_relative_to_the_lowest_isomer_listed_ev": 0.025}

C5H8O3S:

{"isomer": "C[S@](=O)[C@@H]1COC(=O)C1", "delta_h_relative_to_the_lowest_isomer_listed_ev": 0.000}
{"isomer": "C[S@](=O)[C@H]1COC(=O)C1", "delta_h_relative_to_the_lowest_isomer_listed_ev": 0.021}

C7H10F2O3:

{"isomer": "COC/C(O)=C/C(=O)CC(F)F", "delta_h_relative_to_the_lowest_isomer_listed_ev": 0.000}
{"isomer": "COC/C(O)=C\\C(=O)CC(F)F", "delta_h_relative_to_the_lowest_isomer_listed_ev": 0.239}

C5H9BrFN:

{"isomer": "F[C@H]1CCC[C@@H](Br)N1", "delta_h_relative_to_the_lowest_isomer_listed_ev": 0.000}
{"isomer": "F[C@H]1CCC[C@H](Br)N1", "delta_h_relative_to_the_lowest_isomer_listed_ev": 0.077}

C12H20O:

{"isomer": "C=CC/C=C/OCC(=C)C(C)(C)C", "delta_h_relative_to_the_lowest_isomer_listed_ev": 0.000}
{"isomer": "C=CC/C=C\\OCC(=C)C(C)(C)C", "delta_h_relative_to_the_lowest_isomer_listed_ev": 0.003}